# Geometry (computed, isolated molecules, Å, at the energy minimum)

## O=C[C@@H]1C[N@]1C1CC1, C6H9NO

Rotational constants (GHz): 3.639, 1.606, 1.340

17
O=C[C@@H]1C[N@]1C1CC1
H 0.0132 1.0480 0.9264
O -0.4368 -0.7088 2.3683
H 2.3402 -1.5087 -0.3136
C 1.5506 -1.0156 0.2346
C -0.0530 0.8119 -0.1278
H 0.5900 1.6970 -2.0371
C 0.1981 -1.6496 0.2641
H 0.0114 -2.5369 -0.3251
C -1.2545 1.2939 -0.8765
N 0.4862 -0.4510 -0.5573
H -1.4035 -2.2975 1.6133
C -0.6047 -1.5442 1.5087
H 1.8353 -0.4887 1.1374
H 0.2636 2.9233 -0.7205
C 0.0914 1.9320 -1.1099
H -1.6267 0.6453 -1.6544
H -2.0008 1.8496 -0.3306

## O=C[C@@H]1C[N@@]1C1CCC1, C7H11NO

Rotational constants (GHz): 4.091, 0.853, 0.749

20
O=C[C@@H]1C[N@@]1C1CCC1
C 2.3203 1.4142 -1.4608
H 0.1459 1.5747 -1.5899
O 2.5735 1.7468 -2.5930
H -1.5454 -3.0266 0.8813
N 0.7476 0.4409 0.1971
H 0.2584 -2.0382 -0.5470
H -1.0754 -1.4883 -1.5902
C -0.5621 -0.1797 0.1847
H -2.6700 -1.7691 0.3389
C 0.7559 1.8522 0.5207
C -0.6942 -1.5112 -0.5724
H -0.1221 -1.2892 1.9868
H 3.1087 1.0890 -0.7586
H 1.6031 2.1971 1.0964
C -0.9998 -0.9073 1.4674
H -1.3383 0.5273 -0.1390
C -1.6283 -1.9917 0.5621
C 0.9548 1.4053 -0.8896
H -0.1921 2.3289 0.7383
H -1.6406 -0.3753 2.1666

## O=C[C@@H]1C[N@]1C1CCC1, C7H11NO

Rotational constants (GHz): 2.988, 1.198, 1.013

20
O=C[C@@H]1C[N@]1C1CCC1
H 0.0752 -0.9323 -0.7418
H -1.0611 -0.7979 2.0856
C -0.2637 -0.3554 0.1214
H -3.2469 -0.6334 0.8818
H -2.5645 -1.5173 -0.4946
H -0.8238 -2.2940 1.1480
C 2.1513 -0.0576 0.5427
C 1.5404 1.1387 -1.6390
C -1.5562 0.4072 -0.2088
C -2.3419 -0.8193 0.3099
H -1.7086 0.7269 -1.2374
N 0.8012 0.4205 0.7318
H -1.6656 1.2566 0.4650
H 1.5513 2.1246 -2.1336
C 1.7065 1.1793 -0.1633
H 2.2891 -0.9282 -0.0884
O 1.3957 0.1303 -2.2928
C -1.0738 -1.2373 1.0893
H 1.9820 2.1468 0.2336
H 2.8133 0.0417 1.3907

## O=C[C@@H]1C[N@]1CF, C4H6FNO

Rotational constants (GHz): 4.309, 2.062, 1.650

13
O=C[C@@H]1C[N@]1CF
H 1.1416 1.3749 0.6091
C -0.6647 0.1085 0.8018
C 0.0722 -1.1909 0.6488
F 1.3707 0.2655 -1.3578
N -0.6395 -0.6198 -0.4655
H 0.1386 -0.9768 -2.3188
H -0.3558 -2.0838 1.0793
H -0.4702 0.6886 -2.0419
H 1.1528 -1.1295 0.6354
H -1.6299 0.1147 1.2891
O -0.3069 2.2614 1.6923
C 0.0605 -0.1564 -1.6103
C 0.1307 1.3435 1.0386

## O=CN1C[C@@H]1[C@@H]1CO1, C5H7NO2

Rotational constants (GHz): 5.419, 1.236, 1.138

15
O=CN1C[C@@H]1[C@@H]1CO1
C -0.7719 -1.6799 -1.0718
H -1.3405 1.4323 -0.5707
H 0.6588 -0.5280 -2.2761
C 0.3182 -0.7295 -1.2660
H -1.3870 -1.5864 -0.1876
O 0.5865 -2.0564 -0.8153
C -0.4025 1.4474 -0.0348
H -0.0278 2.4203 0.2519
C 0.3819 0.6404 2.1477
H -1.2172 -2.1531 -1.9368
H 1.6306 0.6210 -0.1640
N -0.2232 0.3757 0.9217
C 0.5861 0.3538 -0.2841
O 0.1808 1.6269 2.8087
H 1.0272 -0.1846 2.4773

## O=CN1C[C@@H]1[SiH3], C3H7NOSi

Rotational constants (GHz): 3.945, 2.807, 1.832

13
O=CN1C[C@@H]1[SiH3]
C -0.2640 -0.9775 -1.5173
N 0.7164 -0.9252 -0.5413
C 0.8023 0.2056 0.3742
H -1.8088 1.0471 0.2601
H 1.1319 -1.7691 1.3920
H -0.6291 -1.9976 -1.6960
H -0.1789 2.5822 -0.6979
O -0.6323 -0.0254 -2.1625
Si -0.4481 1.6020 0.3631
H -0.3061 2.2693 1.6752
C 0.4129 -1.1681 0.8551
H 1.8299 0.4859 0.5793
H -0.6260 -1.3293 1.1158